Deprotonation enthalpies, calculated (isolated molecules, 298.15 K, ±0.5 kcal/mol)

**O=[N+]([O-])c1ccc(C2CO2)[nH]1**

ion formed: atom; deprotonation enthalpy (kcal/mol)
- O=[N+]([O-])c1ccc(C2CO2)[n-]1: N; 332.1

**O=[N+]([O-])c1ccc(F)[nH]1**

- O=[N+]([O-])c1ccc(F)[n-]1: N; 325.5

**O=[N+]([O-])c1ccc(O)[nH]1**

- O=[N+]([O-])c1ccc([O-])[nH]1: O; 319.7
- O=[N+]([O-])c1ccc(O)[n-]1: N; 329.5

**O=[N+]([O-])c1ccc(S)[nH]1**

- O=[N+]([O-])c1ccc([S-])[nH]1: S; 318.8
- O=[N+]([O-])c1ccc(S)[n-]1: N; 330.3

**O=[N+]([O-])c1ccc[nH]1**

- O=[N+]([O-])c1ccc[n-]1: N; 336.4

**OB(O)c1ccc[nH]1**

- OB(O)c1ccc[n-]1: N; 349.5
- [O-]B(O)c1ccc[nH]1: O; 352.2